Distorted molecules: computed forces (eV/Å, ±0.009) and positions (Å); atoms in the order of the SMILES, hydrogens last

**C#CC=C=CCF**

Energy above the relaxed shape: 0.870 eV

atom Fx Fy Fz x y z
C1 2.270 -3.674 7.016 0.048 2.460 -2.302
C2 -3.872 6.169 -11.952 0.412 1.863 -1.175
C3 1.518 -1.886 4.427 0.780 1.311 -0.049
C4 0.022 -0.615 0.369 0.597 0.036 0.214
C5 0.014 0.083 -0.031 0.394 -1.225 0.482
C6 -0.037 -0.028 0.006 -0.869 -1.715 1.112
F7 0.005 0.004 0.006 -0.575 -2.364 2.304
H8 -0.017 0.013 -0.053 -0.249 2.929 -3.208
H9 0.084 -0.048 0.220 1.258 1.940 0.692
H10 0.010 -0.018 -0.008 1.149 -1.962 0.234
H11 -0.001 0.000 -0.003 -1.368 -2.439 0.470
H12 0.003 0.002 0.004 -1.543 -0.890 1.330

**C=C[C@H](N/C=C/[Si](C)(C)C)SC**

Energy above the relaxed shape: 8.847 eV

atom Fx Fy Fz x y z
C1 -0.790 4.954 2.808 -0.235 2.062 -1.981
C2 2.870 0.161 -3.207 -1.029 2.416 -0.788
C3 1.129 1.463 -6.417 -1.907 1.468 -0.059
N4 0.577 -4.409 -1.683 -1.725 0.174 -0.506
C5 1.842 1.607 1.667 -0.714 -0.705 -0.041
C6 -4.142 -1.250 -2.081 0.451 -0.317 0.626
Si7 4.218 0.921 -3.128 1.713 -1.452 1.042
C8 4.181 0.662 16.979 1.165 -3.086 0.593
C9 -0.961 0.450 13.053 3.412 -0.982 -0.156
C10 -0.037 1.454 7.393 2.271 -1.263 2.716
S11 -2.305 1.134 -0.633 -3.569 1.951 -0.066
C12 3.445 -1.410 -3.890 -3.943 2.154 -1.808
H13 -0.111 -0.090 -0.165 -0.105 1.047 -2.307
H14 -2.152 -3.435 2.042 0.415 3.054 -2.586
H15 0.306 -0.624 -0.764 -1.081 3.446 -0.379
H16 1.662 0.605 8.299 -1.867 1.342 0.871
H17 -1.043 -0.955 -0.459 -2.586 -0.278 -0.339
H18 -0.570 -0.048 -0.417 -0.887 -1.763 -0.145
H19 0.714 2.791 0.486 0.509 0.700 0.638
H20 0.253 0.223 -0.704 0.397 -3.457 1.313
H21 -2.610 -5.532 -15.766 1.072 -3.416 -0.184
H22 -2.435 3.002 -0.282 2.161 -4.043 0.881
H23 -1.543 -0.089 -11.079 3.287 -1.012 -1.045
H24 1.056 -1.379 0.111 4.093 -1.694 0.205
H25 -0.307 0.350 -0.550 3.817 -0.068 0.282
H26 -1.165 1.073 -1.972 3.011 -1.941 3.344
H27 1.547 -0.054 -1.666 1.310 -1.392 3.438
H28 -0.367 -2.589 -2.034 2.524 -0.144 3.204
H29 -1.145 1.986 1.494 -3.616 1.135 -2.385
H30 -2.719 -1.266 2.330 -3.113 2.868 -2.476
H31 0.600 0.297 0.232 -5.009 2.318 -2.012

**CC(=O)NCC(=O)/C=C(\O)c1ccncc1**

Energy above the relaxed shape: 0.371 eV

atom Fx Fy Fz x y z
C1 0.420 -0.129 -0.022 2.311 -3.561 -3.799
C2 0.840 -0.253 0.060 1.090 -3.016 -3.120
O3 -0.538 0.188 0.140 -0.023 -3.351 -3.466
N4 -1.327 -1.046 -0.914 1.325 -2.141 -2.100
C5 0.466 0.874 -0.982 0.199 -1.577 -1.437
C6 -1.274 1.813 1.647 0.691 -0.552 -0.492
O7 0.131 -0.765 -0.631 1.878 -0.260 -0.334
C8 2.811 -0.090 -0.316 -0.358 0.174 0.285
C9 0.951 0.696 1.048 0.012 1.149 1.152
O10 -2.113 0.276 0.457 1.323 1.508 1.353
C11 1.420 -0.204 -1.174 -0.946 1.926 2.024
C12 -1.259 -0.293 0.625 -0.486 3.117 2.614
C13 -0.599 -1.439 -0.861 -1.408 3.833 3.381
N14 0.333 0.899 0.545 -2.689 3.439 3.517
C15 -0.719 -0.614 -0.142 -3.082 2.327 2.931
C16 0.745 1.054 0.388 -2.264 1.515 2.169
H17 -0.063 0.164 -0.282 2.410 -3.112 -4.776
H18 -0.264 -0.065 0.045 2.234 -4.632 -3.946
H19 0.164 0.159 0.200 3.229 -3.375 -3.258
H20 0.829 0.292 0.254 2.232 -1.860 -1.835
H21 0.317 -0.188 0.385 -0.485 -1.093 -2.168
H22 -0.400 -0.685 0.437 -0.395 -2.295 -0.917
H23 -1.837 -0.440 -0.269 -1.351 -0.068 0.152
H24 0.327 -0.443 -0.555 1.854 0.921 0.801
H25 0.437 -0.085 -0.275 0.521 3.463 2.551
H26 0.252 0.803 0.418 -1.140 4.724 3.881
H27 0.211 0.260 0.088 -4.124 2.027 3.061
H28 -0.259 -0.736 -0.315 -2.639 0.637 1.716

**N#CC[C@H]1C[C@@H]1/C=C\c1ccc(C#N)cc1**

Energy above the relaxed shape: 10.545 eV

atom Fx Fy Fz x y z
N1 -2.358 -0.043 3.361 1.753 -0.509 3.169
C2 3.806 0.906 -4.168 2.331 -0.508 2.205
C3 -11.898 -3.871 2.299 3.180 -0.561 0.943
C4 -6.128 -4.322 -3.551 3.031 0.402 -0.048
C5 2.054 4.650 -4.355 2.815 -0.060 -1.406
C6 0.583 -9.027 1.615 1.544 0.445 -0.763
C7 3.875 3.322 -1.027 0.763 1.528 -1.123
C8 -1.207 1.658 -3.489 -0.511 1.762 -0.911
C9 2.052 6.617 -4.743 -1.429 0.664 -0.491
C10 -4.001 -5.320 3.740 -2.614 0.605 -1.115
C11 5.136 2.993 -0.424 -3.585 -0.291 -0.540
C12 6.317 4.516 -1.306 -3.326 -0.938 0.661
C13 -13.111 -13.481 6.994 -4.212 -1.641 1.213
N14 5.853 7.373 -3.095 -5.011 -2.585 1.649
C15 0.022 7.638 -13.304 -2.154 -0.786 1.422
C16 -2.267 -7.557 11.581 -1.067 0.153 0.589
H17 11.934 -1.634 2.869 4.048 -0.732 1.039
H18 -0.117 1.652 -1.092 2.898 -1.671 0.743
H19 2.610 7.133 1.410 3.298 1.259 0.224
H20 -1.140 1.447 0.290 3.181 -1.082 -1.737
H21 -0.020 -3.532 1.592 3.085 0.973 -2.174
H22 1.364 3.593 0.627 0.936 -0.702 -0.654
H23 -2.307 -0.665 0.391 1.568 2.302 -1.522
H24 -0.019 -1.688 1.875 -0.853 2.679 -1.562
H25 -0.531 2.145 -3.610 -2.878 0.952 -2.002
H26 -3.613 -0.733 -1.510 -4.440 -0.339 -1.044
H27 2.540 -4.664 8.420 -1.874 -1.216 2.174
H28 0.570 0.892 -1.387 -0.292 0.219 1.355